## Acidities (calculated, isolated molecules, 298.15 K, ±2 kJ/mol)

### C=CC=NCCO

ion formed: atom | deprotonation enthalpy (kJ/mol)
C=CC=NCC[O-]: O | 1555.3

### COCC(C)(C)OC(C)=O

[CH2-]C(=O)OC(C)(C)COC: C | 1544.1